**Geometry and vibrations, calculated (gas phase, Å, at the energy minimum)**

**CS(=O)(=O)c1ccc2cc(N)oc2c1, C9H9NO3S**

Vibrational wavenumbers, cm⁻¹: 36, 73, 135, 147, 216, 218, 249, 264, 279, 309, 327, 369, 417, 438, 502, 508, 517, 561, 593, 623, 683, 699, 713, 745, 766, 783, 840, 855, 904, 929, 972, 975, 978, 996, 1080, 1096, 1145, 1174, 1196, 1224, 1267, 1315, 1350, 1370, 1388, 1425, 1460, 1463, 1465, 1506, 1621, 1625, 1660, 1688, 3059, 3165, 3175, 3197, 3211, 3220, 3267, 3576, 3687
Zero-point energy: 108.2 kcal/mol
Entropy at 298.15 K (vibrations below 60 cm^-1 counted as 60): 455.2 J/(mol K)
Rotational constants (GHz): 1.781, 0.326, 0.294

23
CS(=O)(=O)c1ccc2cc(N)oc2c1 C9H9NO3S
S -2.367 -1.344 -1.333
H 3.316 1.957 0.339
C 1.431 0.777 -0.088
H 4.320 0.898 2.735
C -0.879 -0.544 -0.844
C -3.635 -0.282 -0.708
N 3.407 0.510 2.893
O -2.448 -1.311 -2.764
C 2.595 1.215 0.630
C -0.317 0.423 -1.684
H -3.535 0.698 -1.165
H -4.579 -0.743 -0.992
H -0.747 -1.653 1.010
O 1.557 -0.373 1.868
C 0.842 1.091 -1.315
H -3.548 -0.225 0.374
H 3.434 -0.365 3.390
O -2.459 -2.587 -0.623
H -0.790 0.623 -2.635
C 2.604 0.492 1.781
C 0.831 -0.201 0.717
C -0.314 -0.886 0.384
H 1.280 1.831 -1.969

**C#Cc1cccnc1ON=O, C7H4N2O2**

Vibrational wavenumbers, cm⁻¹: 64, 96, 120, 142, 184, 270, 322, 380, 434, 501, 512, 569, 580, 600, 635, 666, 703, 773, 813, 827, 926, 968, 996, 1084, 1119, 1198, 1270, 1276, 1316, 1454, 1487, 1611, 1630, 1791, 2172, 3187, 3204, 3222, 3463
Zero-point energy: 60.8 kcal/mol
Entropy at 298.15 K (vibrations below 60 cm^-1 counted as 60): 405.7 J/(mol K)
Rotational constants (GHz): 1.515, 1.023, 0.620

15
C#Cc1cccnc1ON=O C7H4N2O2
O 3.924 -0.519 0.854
C -1.567 0.112 -0.423
C -0.973 -1.717 0.984
N 2.881 -0.888 0.539
O 1.896 0.273 0.609
H -2.942 -1.431 0.184
H 0.839 3.613 -2.112
C -0.254 0.566 -0.333
C 0.182 1.740 -1.015
C 0.625 -0.188 0.465
C -1.934 -1.051 0.240
N 0.288 -1.288 1.112
H -2.277 0.668 -1.018
C 0.528 2.736 -1.602
H -1.216 -2.627 1.516

**N[C@@]1(OCCC[C@@H]2CCCCOC2)Cc2cnnnc2[C@H]1C(=O)O, C16H24N4O4**

Vibrational wavenumbers, cm⁻¹: 12, 16, 35, 49, 66, 79, 98, 105, 123, 140, 150, 180, 210, 217, 226, 259, 269, 282, 308, 332, 348, 376, 379, 387, 390, 395, 417, 456, 465, 489, 520, 554, 568, 576, 583, 632, 671, 698, 745, 753, 776, 780, 805, 819, 828, 852, 856, 872, 880, 894, 923, 932, 937, 946, 952, 966, 990, 1006, 1024, 1035, 1038, 1047, 1063, 1094, 1096, 1112, 1122, 1131, 1144, 1154, 1169, 1190, 1204, 1209, 1219, 1236, 1242, 1256, 1266, 1272, 1283, 1284, 1297, 1306, 1315, 1321, 1328, 1344, 1352, 1355, 1363, 1372, 1375, 1392, 1394, 1408, 1419, 1431, 1437, 1442, 1463, 1472, 1487, 1489, 1495, 1498, 1505, 1510, 1520, 1530, 1594, 1632, 1651, 1827, 2971, 2985, 3005, 3009, 3015, 3022, 3028, 3032, 3038, 3039, 3049, 3053, 3060, 3067, 3071, 3081, 3084, 3093, 3100, 3115, 3199, 3471, 3510, 3612
Zero-point energy: 255.2 kcal/mol
Entropy at 298.15 K (vibrations below 60 cm^-1 counted as 60): 645.1 J/(mol K)
Rotational constants (GHz): 0.483, 0.093, 0.082

48
N[C@@]1(OCCC[C@@H]2CCCCOC2)Cc2cnnnc2[C@H]1C(=O)O C16H24N4O4
C -0.919 -2.258 4.465
C -1.101 2.455 -4.153
C 0.270 -1.747 3.657
C 1.102 1.336 -4.823
H 0.608 3.419 -5.027
H 0.670 -2.621 3.131
C -1.617 1.071 -3.758
H 1.863 -0.334 1.623
C 2.962 0.594 4.393
C -1.024 -1.494 -0.862
O -2.036 -2.274 4.024
C 1.266 0.127 2.413
H 1.087 -0.214 -1.975
H -1.680 -2.309 -0.555
C -0.058 -0.673 2.589
H -1.730 -1.493 -2.886
H -1.589 0.387 -4.613
H 2.062 1.576 -5.280
H 0.752 0.401 -5.270
H -1.922 -0.258 3.263
N 1.785 -1.488 5.629
H -0.065 -1.946 -1.119
N 3.362 0.189 5.617
H -1.778 -0.082 0.571
H 3.499 1.443 3.994
H -1.904 3.023 -4.625
H -0.853 1.209 -1.781
H 0.580 -0.785 -3.567
H -0.087 0.192 0.116
C -0.834 -0.583 0.331
N -1.043 0.224 3.117
H -0.842 2.993 -3.240
O -0.410 -1.385 1.418
C -0.874 0.450 -2.572
N 2.787 -0.823 6.215
C -1.635 -0.778 -2.064
H 1.093 1.170 2.154
C 1.380 -1.106 4.434
O 1.343 1.125 -3.442
C 0.570 0.079 -2.888
H -1.182 1.029 2.523
H -2.669 1.155 -3.474
H -2.653 -0.468 -1.811
H 0.286 -2.540 5.924
H -0.230 2.347 -6.130
C 1.940 -0.045 3.737
O -0.637 -2.746 5.671
C 0.104 2.454 -5.095